**Heats of reaction, calculated (isolated molecules, 298.15 K, ±3 kJ/mol)**

| reaction | type | reaction enthalpy (kJ/mol) | Gibbs energy of reaction (kJ/mol) |
| --- | --- | --- | --- |
| CCCOC(=O)NCS + ClCl ⇌ CC(Cl)COC(=O)NCS + Cl | chlorination of a saturated carbon | -128 | -124 |
| CCCOC(=O)NCS + C ⇌ CC + CCOC(=O)NCS | exchange of groups with methane | 11 | 7 |
| CCCOC(=O)NCS + O ⇌ CCCO + O=C(O)NCS | hydrolysis of the C(=O)-O bond | 19 | 12 |
| CCCOC(=O)NCS + ClCl ⇌ CCCOC(=O)NC(S)Cl + Cl | chlorination of a saturated carbon | -112 | -111 |
| CCCOC(=O)NCc1ccccc1 + ClCl ⇌ CC(Cl)COC(=O)NCc1ccccc1 + Cl | chlorination of a saturated carbon | -130 | -126 |
| CCCOC(=O)NCc1ccccc1 + O ⇌ CCCOC(=O)O + NCc1ccccc1 | hydrolysis of the C(=O)-N bond | 37 | 26 |
| CCCOC(=O)NCc1ccccc1 + C ⇌ CCC + COC(=O)NCc1ccccc1 | exchange of groups with methane | 23 | 14 |
| CCCOC(=O)NCc1ccccc1 + O[N+](=O)[O-] ⇌ CCCOC(=O)NCc1cccc([N+](=O)[O-])c1 + O | nitration of the aromatic ring with nitric acid | -128 | -121 |
| CCNC(=O)OC + C ⇌ CC + CNC(=O)OC | exchange of groups with methane | 20 | 15 |
| CCNC(=O)OC + O ⇌ CCN + COC(=O)O | hydrolysis of the C(=O)-N bond | 37 | 35 |
| CCNC(=O)OC + ClCl ⇌ CCNC(=O)OCCl + Cl | chlorination of a saturated carbon | -114 | -112 |
| CCNC(=O)OC + O ⇌ CCNC(=O)O + CO | hydrolysis of the C(=O)-O bond | 17 | 13 |
| CCNC(=O)OCC + O ⇌ CCN + CCOC(=O)O | hydrolysis of the C(=O)-N bond | 37 | 32 |
| CCNC(=O)OCC + O ⇌ CCNC(=O)O + CCO | hydrolysis of the C(=O)-O bond | 17 | 10 |
| CCNC(=O)OCC + ClCl ⇌ CCNC(=O)OC(C)Cl + Cl | chlorination of a saturated carbon | -130 | -128 |
| CCNC(=O)OCC + C ⇌ CC + CCOC(=O)NC | exchange of groups with methane | 20 | 14 |
| CCNC(=O)OCC#N + C ⇌ C#N + CCNC(=O)OCC | exchange of groups with methane | 13 | 12 |
| CCNC(=O)OCC#N + O ⇌ CCNC(=O)OCC(N)=O | addition of water to the C≡N bond | -93 | -43 |
| CCNC(=O)OCC#N + O ⇌ CCN + N#CCOC(=O)O | hydrolysis of the C(=O)-N bond | 45 | 41 |
| CCNC(=O)OCC#N + ClCl ⇌ N#CCOC(=O)NCCCl + Cl | chlorination of a saturated carbon | -119 | -115 |
| CCNC(=O)OCC(=O)O ⇌ CCNC(=O)OC + O=C=O | loss of carbon dioxide | -31 | -77 |
| CCNC(=O)OCC(=O)O + C ⇌ CC(=O)O + CCNC(=O)OC | exchange of groups with methane | 7 | -6 |
| CCNC(=O)OCC(=O)O + C ⇌ CC + CNC(=O)OCC(=O)O | exchange of groups with methane | 20 | 13 |
| CCNC(=O)OCC(=O)O + ClCl ⇌ CC(Cl)NC(=O)OCC(=O)O + Cl | chlorination of a saturated carbon | -134 | -129 |